Conformers of C[S@](=O)CC(=O)/C=C(\O)c1ccc(N)cc1, computed (gas phase, atoms numbered as in the SMILES, hydrogens last, from a machine-learned potential, ±0.1 kcal/mol):

conformer: shape, energy above the lowest (kcal/mol)
1: C1-S2-C4-C5 46°; S2-C4-C5-O6 -111°; C4-C5-C7-C8 -176°; C7-C8-O9-H23 1°; C7-C8-C10-C11 -13°; hydrogen bond O9-H···O6 1.62 Å, 0.00
2: C1-S2-C4-C5 -174°; S2-C4-C5-O6 120°; C4-C5-C7-C8 178°; C7-C8-O9-H23 -1°; C7-C8-C10-C11 -168°; hydrogen bond O9-H···O6 1.63 Å, 1.33